A distorted molecule: calculated positions (Å) and forces (eV/Å, ±0.009); atoms in the order of the SMILES, hydrogens last

C=C[C@@H](SC#N)c1ccc(C)cc1:

Energy above the relaxed shape: 5.05 eV

Positions:
C1 -0.83 -3.55 0.32
C2 -0.32 -2.58 -0.34
C3 0.61 -1.59 0.38
S4 2.39 -1.76 0.00
C5 2.46 -3.24 0.38
N6 2.69 -4.55 0.82
C7 0.09 -0.14 0.21
C8 -0.27 0.62 1.18
C9 -0.42 2.03 0.85
C10 -0.41 2.68 -0.31
C11 -0.95 4.01 -0.57
C12 -0.01 1.72 -1.38
C13 0.22 0.40 -1.17
H14 -0.77 -3.88 1.33
H15 -1.63 -4.23 -0.25
H16 -0.55 -2.28 -1.42
H17 0.47 -1.88 1.58
H18 -0.13 0.32 2.25
H19 -0.61 2.59 1.71
H20 -0.22 4.50 -1.40
H21 -0.54 4.68 0.25
H22 -1.90 4.05 -0.82
H23 -0.14 2.06 -2.42
H24 0.54 -0.21 -1.96

Forces:
C1 -4.47 -4.62 -1.14
C2 2.24 4.00 -2.19
C3 -2.71 -0.13 3.34
S4 -0.70 5.27 -1.54
C5 2.87 -16.16 5.13
N6 -1.98 10.61 -3.70
C7 3.02 -3.99 -5.72
C8 0.37 3.88 2.84
C9 -0.88 -0.86 3.32
C10 0.66 -4.10 -3.08
C11 8.55 2.61 0.13
C12 -1.72 1.86 -0.30
C13 -0.40 0.46 2.98
H14 0.75 0.39 0.68
H15 1.86 1.48 1.11
H16 0.23 -0.90 1.62
H17 0.70 0.84 -3.00
H18 -0.62 0.31 -0.98
H19 -0.49 1.03 1.19
H20 -2.10 -1.14 1.12
H21 -1.56 -0.53 -0.36
H22 -4.42 0.46 -0.91
H23 0.61 0.04 0.24
H24 0.18 -0.82 -0.79